Computed reaction enthalpies from bond strengths (gas phase, 298.15 K, bond dissociation enthalpies in kJ/mol, from a machine-learned potential, ±2 kJ/mol):

C=NC(=O)COC(C)=O + hydrogen sulfide (S) → CC(=O)S + C=NC(=O)CO
Broken: C-O in C=NC(=O)COC(C)=O 425, S-H in hydrogen sulfide (S) 380
Formed: C-S in CC(=O)S 310, O-H in C=NC(=O)CO 456
ΔH = 805 - 766 = 39 kJ/mol

C#CCNC(=O)c1cccc(OC)c1 + hydrogen bromide (Br) → COc1cccc(Br)c1 + C#CCNC=O
Broken: C-C in C#CCNC(=O)c1cccc(OC)c1 427, Br-H in hydrogen bromide (Br) 365
Formed: C-Br in COc1cccc(Br)c1 343, C-H in C#CCNC=O 395
ΔH = 792 - 738 = 54 kJ/mol